Calculated positions (Å) and forces (kJ/mol/Å, ±0.9), distorted molecules. Atoms in the order of the SMILES, hydrogens last

# C/N=C(/Cc1ccc(C#N)cc1)c1ccco1

Energy above the relaxed shape: 724.0 kJ/mol

atom,x (Å),y (Å),z (Å),Fx (kJ/mol/Å),Fy (kJ/mol/Å),Fz (kJ/mol/Å)
C1,2.177,-1.079,-2.675,280.8,1499.3,-24.5
N2,2.390,-0.495,-1.279,-497.3,-160.8,-14.1
C3,1.262,-0.794,-0.517,771.8,227.6,273.1
C4,1.547,-0.365,0.979,-260.1,492.1,-441.6
C5,0.439,0.853,1.234,239.5,-1087.3,449.2
C6,-0.543,0.517,2.164,-229.8,908.5,-334.7
C7,-1.483,1.708,2.300,107.8,-824.0,412.5
C8,-1.213,2.798,1.603,-669.9,494.9,96.0
C9,-2.348,3.861,1.786,294.4,-194.1,-17.4
N10,-3.101,4.707,1.956,-109.0,96.2,14.2
C11,-0.425,2.989,0.583,479.4,-557.2,15.5
C12,0.560,1.832,0.495,-164.0,1102.6,-597.1
C13,0.292,-1.696,-0.634,-614.4,-296.5,-475.3
C14,-0.515,-2.097,-1.835,358.1,124.9,-55.0
C15,-1.608,-2.820,-1.503,-30.9,10.1,548.0
C16,-1.520,-2.753,0.070,-375.7,-194.2,-482.7
O17,-0.504,-2.086,0.398,244.1,138.0,237.3
H18,2.066,-1.959,-2.700,-207.6,-1177.8,-31.9
H19,3.144,-0.794,-3.114,-23.1,-56.0,-32.5
H20,1.450,-0.383,-3.307,94.3,-176.6,135.7
H21,2.494,0.082,0.908,125.0,38.1,31.2
H22,1.465,-1.084,1.649,-41.0,-315.1,285.6
H23,-0.454,-0.230,2.779,-8.5,-398.2,297.8
H24,-2.265,1.464,3.121,103.3,147.4,-168.1
H25,-0.275,3.831,0.066,17.1,276.7,-179.6
H26,1.267,2.112,-0.280,51.0,-114.7,26.2
H27,-0.104,-1.821,-2.846,-90.4,-53.9,120.6
H28,-2.424,-3.284,-2.025,16.8,6.0,-20.9
H29,-2.300,-3.089,0.809,138.3,43.9,-67.2

# C=C(CO/C=C/OC)N(C)C

Energy above the relaxed shape: 49.0 kJ/mol

atom,x (Å),y (Å),z (Å),Fx (kJ/mol/Å),Fy (kJ/mol/Å),Fz (kJ/mol/Å)
C1,-1.034,0.996,-1.583,-86.6,-223.4,-70.9
C2,-1.400,0.287,-0.473,46.4,-0.8,-24.1
C3,-1.159,0.872,0.895,214.5,209.3,-166.6
O4,-0.052,0.323,1.609,109.9,21.2,-45.5
C5,1.225,0.640,1.060,-419.7,-102.0,-84.3
C6,2.172,0.931,1.861,306.1,79.4,334.6
O7,3.483,1.153,1.546,-32.4,1.1,-42.1
C8,3.738,1.131,0.155,104.7,-119.8,-28.4
N9,-1.994,-0.971,-0.478,-17.5,-12.3,-65.1
C10,-2.145,-1.603,-1.781,-137.7,33.9,16.8
C11,-1.660,-1.931,0.547,147.2,6.7,88.9
H12,-0.637,1.967,-1.490,27.2,84.3,9.8
H13,-1.155,0.550,-2.615,19.7,74.1,134.0
H14,-1.002,1.989,0.724,-8.6,-119.6,35.7
H15,-1.959,0.767,1.531,-186.5,-39.4,127.4
H16,1.282,0.550,0.016,11.6,-5.2,-110.3
H17,2.049,0.979,2.957,-16.2,-2.5,-77.6
H18,4.826,1.316,0.033,-77.9,4.9,6.9
H19,3.150,1.868,-0.373,-11.6,27.7,-11.6
H20,3.528,0.113,-0.286,6.4,89.2,45.7
H21,-2.760,-0.926,-2.412,57.7,-39.2,13.8
H22,-2.750,-2.525,-1.660,56.2,43.0,-3.8
H23,-1.189,-1.818,-2.249,15.2,-9.1,-19.3
H24,-1.641,-1.469,1.552,-17.3,-22.4,-59.4
H25,-0.606,-2.345,0.411,-110.5,23.3,2.4
H26,-2.382,-2.741,0.543,-0.2,-2.7,-7.0

# CC/C=C\OCSC

Energy above the relaxed shape: 48.4 kJ/mol

atom,x (Å),y (Å),z (Å),Fx (kJ/mol/Å),Fy (kJ/mol/Å),Fz (kJ/mol/Å)
C1,-1.504,-1.584,2.527,-35.8,-71.1,-79.7
C2,-0.983,-0.307,1.905,12.0,17.1,13.3
C3,-1.567,-0.078,0.560,226.3,23.6,-292.3
C4,-0.811,-0.112,-0.610,-217.9,57.3,16.3
O5,0.537,-0.311,-0.635,-77.1,-23.3,131.6
C6,1.092,-0.402,-1.892,89.6,38.1,-43.2
S7,1.129,1.216,-2.737,-8.3,-81.6,-70.6
C8,2.244,2.060,-1.651,6.9,164.4,44.5
H9,-1.100,-1.663,3.502,7.8,-22.2,116.5
H10,-1.263,-2.532,2.005,26.7,75.2,-8.3
H11,-2.584,-1.574,2.533,-34.5,9.6,40.3
H12,-1.217,0.545,2.583,13.0,-50.1,-40.0
H13,0.104,-0.386,1.830,-7.5,23.1,-7.2
H14,-2.581,0.213,0.386,-49.7,-12.8,25.1
H15,-1.264,0.087,-1.659,59.7,-33.4,196.0
H16,2.122,-0.715,-1.689,-18.2,-2.9,-41.8
H17,0.573,-1.127,-2.521,4.1,12.0,-10.7
H18,2.263,3.142,-2.047,23.7,-161.5,68.9
H19,3.258,1.631,-1.556,-47.9,20.7,-39.9
H20,1.779,2.067,-0.656,26.8,17.9,-18.8